**Calculated tautomeric equilibria (gas phase, 298.15 K, ±0.5 kcal/mol)**

{"tautomer_a": "[O-][N+](O)=C1CCC(F)C1", "tautomer_b": "O=[N+]([O-])C1CCC(F)C1", "delta_h_a_to_b_kcal_per_mol": -10.4, "delta_g_a_to_b_kcal_per_mol": -10.2}
{"tautomer_a": "[O-][N+](O)=C1CCC(O)C1", "tautomer_b": "O=[N+]([O-])C1CCC(O)C1", "delta_h_a_to_b_kcal_per_mol": -10.8, "delta_g_a_to_b_kcal_per_mol": -10.0}
{"tautomer_a": "[O-][N+](O)=C1CCC(c2ccccc2)C1", "tautomer_b": "O=[N+]([O-])C1CCC(c2ccccc2)C1", "delta_h_a_to_b_kcal_per_mol": -10.1, "delta_g_a_to_b_kcal_per_mol": -9.6}
{"tautomer_a": "C#CC1CCCC(=C(O)N=[N+]=[N-])C1", "tautomer_b": "C#CC1CCCC(C(=O)N=[N+]=[N-])C1", "delta_h_a_to_b_kcal_per_mol": -19.9, "delta_g_a_to_b_kcal_per_mol": -19.5}
{"tautomer_a": "C#CC1CCCC(=C(N)O)C1", "tautomer_b": "C#CC1CCCC(C(N)=O)C1", "delta_h_a_to_b_kcal_per_mol": -23.9, "delta_g_a_to_b_kcal_per_mol": -24.0}
{"tautomer_a": "C#CC1CCCC(C(=N)O)C1", "tautomer_b": "C#CC1CCCC(C(N)=O)C1", "delta_h_a_to_b_kcal_per_mol": -11.9, "delta_g_a_to_b_kcal_per_mol": -12.4}
{"tautomer_a": "C#CC1CCCC(=CO)C1", "tautomer_b": "C#CC1CCCC(C=O)C1", "delta_h_a_to_b_kcal_per_mol": -7.7, "delta_g_a_to_b_kcal_per_mol": -7.7}